**Computed reaction thermochemistry (gas phase, 298.15 K, from a machine-learned potential, ±0.5 kcal/mol)**

reaction	ΔH (kcal/mol)
O=CCNCBr + [H][H] → OCCNCBr	-18.1
O=CCNCBr + OO → O=C(O)CNCBr + O	-88.1
O=CCNCBr + C → CC=O + CNCBr	3.2
O=CCNCBr + C#N → N#CC(O)CNCBr	-12.9
O=CCNCBr + ClCl → O=CCNC(Cl)Br + Cl	-25.9
O=CCNCBr + C → C=O + CCNCBr	9.7
O=CCNCBr + N → NCNCC=O + Br	7.3
O=CCNCBr + NO → ON=CCNCBr + O	-12.0
CC(C)(C)CNCC(=O)O + C → CC + CC(C)CNCC(=O)O	5.4
CC(C)(C)CNCC(=O)O + CO → COC(=O)CNCC(C)(C)C + O	-4.8
CC(C)(C)CNCC(=O)O + C → CCNCC(C)(C)C + O=CO	9.5
CC(C)(C)CNCC(=O)O + ClCl → CC(C)(C)C(Cl)NCC(=O)O + Cl	-35.4
CC(C)(C)CNCC(=O)O + CN → CNC(=O)CNCC(C)(C)C + O	-8.6
CC(C)(C)CNCC(=O)O + ClCl → CC(C)(C)CNC(Cl)C(=O)O + Cl	-31.9
CC(C)(C)CNCC(=O)O → CNCC(C)(C)C + O=C=O	-5.1